Calculated enthalpies of homolysis of CC(=O)OCNC(=O)OCC(C)C (isolated molecules, 298.15 K, from a machine-learned potential, ±0.6 kcal/mol):

{"bond": "C-O", "radicals_formed": "CC([O])=O + [CH2]NC(=O)OCC(C)C", "enthalpy_of_homolysis_kcal_per_mol": 86.9}
{"bond": "C-C", "radicals_formed": "[CH2]OC(=O)NCOC(C)=O + isopropyl radical, C[CH]C", "enthalpy_of_homolysis_kcal_per_mol": 88.7}
{"bond": "C-C", "radicals_formed": "C[CH]COC(=O)NCOC(C)=O + methyl radical, [CH3]", "enthalpy_of_homolysis_kcal_per_mol": 89.5}
{"bond": "C-O", "radicals_formed": "CC(=O)OCNC([O])=O + [CH2]C(C)C", "enthalpy_of_homolysis_kcal_per_mol": 91.1}
{"bond": "C-C", "radicals_formed": "methyl radical, [CH3] + CC(C)COC(=O)NCO[C]=O", "enthalpy_of_homolysis_kcal_per_mol": 94.9}
{"bond": "C-H", "radicals_formed": "C[C](C)COC(=O)NCOC(C)=O + hydrogen atom, [H]", "enthalpy_of_homolysis_kcal_per_mol": 97.8}
{"bond": "C-H", "radicals_formed": "[CH2]C(=O)OCNC(=O)OCC(C)C + hydrogen atom, [H]", "enthalpy_of_homolysis_kcal_per_mol": 98.5}
{"bond": "C-H", "radicals_formed": "CC(=O)OCNC(=O)O[CH]C(C)C + hydrogen atom, [H]", "enthalpy_of_homolysis_kcal_per_mol": 98.6}
{"bond": "C-N", "radicals_formed": "[CH2]OC(C)=O + CC(C)COC([NH])=O", "enthalpy_of_homolysis_kcal_per_mol": 99.8}
{"bond": "C-H", "radicals_formed": "CC(=O)O[CH]NC(=O)OCC(C)C + hydrogen atom, [H]", "enthalpy_of_homolysis_kcal_per_mol": 99.9}
{"bond": "C-O", "radicals_formed": "CC(=O)OCN[C]=O + CC(C)C[O]", "enthalpy_of_homolysis_kcal_per_mol": 100.5}
{"bond": "C-O", "radicals_formed": "acetyl radical, C[C]=O + CC(C)COC(=O)NC[O]", "enthalpy_of_homolysis_kcal_per_mol": 100.9}
{"bond": "C-H", "radicals_formed": "[CH2]C(C)COC(=O)NCOC(C)=O + hydrogen atom, [H]", "enthalpy_of_homolysis_kcal_per_mol": 101.9}
{"bond": "C-N", "radicals_formed": "CC(=O)OC[NH] + CC(C)CO[C]=O", "enthalpy_of_homolysis_kcal_per_mol": 104.0}
{"bond": "N-H", "radicals_formed": "CC(=O)OC[N]C(=O)OCC(C)C + hydrogen atom, [H]", "enthalpy_of_homolysis_kcal_per_mol": 111.7}